**Enthalpies of isomers (computed, gas phase, 298.15 K)**

C9H6N2O4S (±0.03 eV)

isomer,relative enthalpy (eV)
O=C(O[C@@H]1Cc2ocnc2S1)c1cocn1,0.000
COC(=O)c1c([N+](=O)[O-])ccc2sncc12,1.415

C12H14O (±0.01 eV)

isomer,relative enthalpy (eV)
CO/C=C\[C@@H]1C[C@@H]1c1ccccc1,0.056
CO/C=C\[C@@H]1C[C@H]1c1ccccc1,0.056
CO/C=C/[C@@H]1C[C@H]1c1ccccc1,0.041
CO/C=C/[C@@H]1C[C@@H]1c1ccccc1,0.000

C15H24Si (±0.03 eV)

isomer,relative enthalpy (eV)
CCc1cccc2c1[C@@H]([Si](C)(C)C)CCC2,0.000
C[Si](C)(C)[C@H]1C[C@@](C)(Cc2ccccc2)C1,0.858
C[Si](C)(C)[C@@H]1CC[C@@H](Cc2ccccc2)C1,0.221

C5H2F3NO3 (±0.02 eV)

isomer,relative enthalpy (eV)
O=C(O)c1cc(C(F)(F)F)on1,1.041
O=C(O)c1cnoc1C(F)(F)F,1.038
O=C(O)c1cc(C(F)(F)F)no1,1.029
O=C(O)c1coc(C(F)(F)F)n1,0.000

C14H25NOS (±0.012 eV)

isomer,relative enthalpy (eV)
O[C@@H](C1CCNCC1)[C@@H]1C[C@H]2CCC[C@@H]2CS1,0.217
O[C@@H](C1CCNCC1)[C@@H]1C[C@@H]2CCC[C@H]2CS1,0.000
O[C@@H](C1CCNCC1)[C@@H]1C[C@@H]2CCC[C@@H]2CS1,0.070
O[C@@H](C1CCNCC1)[C@@H]1C[C@H]2CCC[C@H]2CS1,0.023

C17H27N3O2 (±0.014 eV)

isomer,relative enthalpy (eV)
CCO[C@@H]1CC[C@@H](NC(=O)Nc2ccccc2)N[C@H](CC)C1,0.000
CCO[C@@H]1CC[C@@H](NC(=O)Nc2ccccc2)N[C@@H](CC)C1,0.057
CCO[C@@H]1CC[C@H](NC(=O)Nc2ccccc2)N[C@@H](CC)C1,0.176
CCO[C@@H]1CC[C@H](NC(=O)Nc2ccccc2)N[C@H](CC)C1,0.138

C6H4N4O5 (±0.03 eV)

isomer,relative enthalpy (eV)
O=[N+]([O-])c1ccnc(/C=N/O)c1[N+](=O)[O-],3.116
O=C/C(=N\O)c1nc(O)cc([N+](=O)[O-])n1,0.000

C12H14O2 (±0.01 eV)

isomer,relative enthalpy (eV)
CC(=O)C/C=C/c1cccc(CO)c1,0.024
CC(=O)C/C=C\c1cccc(CO)c1,0.000